Conformers, computed (isolated molecules, atoms numbered as in the SMILES, hydrogens last, from a machine-learned potential, ±0.004 eV):

O=C(C/C=C\OC(F)(F)F)Nc1nc2csnc2cc1O

conformer: shape, relative energy (eV)
1: O1-C2-C3-C4 98°; C2-C3-C4-C5 88°; C4-C5-O6-C7 178°; C5-O6-C7-F8 179°; O1-C2-N11-C12 -15°; hydrogen bond O21-H···O1 1.63 Å, 0.000
2: O1-C2-C3-C4 -105°; C2-C3-C4-C5 -92°; C4-C5-O6-C7 -166°; C5-O6-C7-F8 180°; O1-C2-N11-C12 -9°; hydrogen bond O21-H···O1 1.62 Å, 0.018
3: O1-C2-C3-C4 58°; C2-C3-C4-C5 123°; C4-C5-O6-C7 -178°; C5-O6-C7-F8 -60°; O1-C2-N11-C12 -10°; hydrogen bond O21-H···O1 1.63 Å, 0.044
4: O1-C2-C3-C4 -68°; C2-C3-C4-C5 -120°; C4-C5-O6-C7 -173°; C5-O6-C7-F8 179°; O1-C2-N11-C12 -11°; hydrogen bond O21-H···O1 1.63 Å, 0.046
5: O1-C2-C3-C4 60°; C2-C3-C4-C5 127°; C4-C5-O6-C7 172°; C5-O6-C7-F8 -179°; O1-C2-N11-C12 11°; hydrogen bond O21-H···O1 1.63 Å, 0.047

CC[P@](CNC)C[C@@H]1CCC[C@H]2C[C@H]3CSC[C@]3(C(F)(F)F)O[C@@H]21

1: C1-C2-P3-C4 171°; C2-P3-C4-N5 159°; P3-C4-N5-C6 173°; C2-P3-C7-C8 159°; P3-C7-C8-C9 180°; C7 on C8 axial; C13 on C12 equatorial; O23 on C24 equatorial; C11 on C12 equatorial; C15 on C14 equatorial; C17 on C18 equatorial; C19 on C18 axial; C8 on C24 equatorial; hydrogen bond N5-H···O23 2.08 Å, 0.000
2: C1-C2-P3-C4 -81°; C2-P3-C4-N5 -178°; P3-C4-N5-C6 -79°; C2-P3-C7-C8 -87°; P3-C7-C8-C9 -74°; C7 on C8 axial; C13 on C12 equatorial; O23 on C24 equatorial; C11 on C12 equatorial; C15 on C14 equatorial; C17 on C18 equatorial; C19 on C18 axial; C8 on C24 equatorial, 0.014
3: C1-C2-P3-C4 -85°; C2-P3-C4-N5 79°; P3-C4-N5-C6 174°; C2-P3-C7-C8 -84°; P3-C7-C8-C9 -79°; C7 on C8 axial; C13 on C12 equatorial; O23 on C24 equatorial; C11 on C12 equatorial; C15 on C14 equatorial; C17 on C18 equatorial; C19 on C18 axial; C8 on C24 equatorial, 0.019
4: C1-C2-P3-C4 -160°; C2-P3-C4-N5 -52°; P3-C4-N5-C6 177°; C2-P3-C7-C8 -77°; P3-C7-C8-C9 -69°; C7 on C8 axial; C13 on C12 equatorial; O23 on C24 equatorial; C11 on C12 equatorial; C15 on C14 equatorial; C17 on C18 equatorial; C19 on C18 axial; C8 on C24 equatorial, 0.060
5: C1-C2-P3-C4 -66°; C2-P3-C4-N5 99°; P3-C4-N5-C6 70°; C2-P3-C7-C8 -159°; P3-C7-C8-C9 -66°; C7 on C8 axial; C13 on C12 equatorial; O23 on C24 equatorial; C11 on C12 equatorial; C15 on C14 equatorial; C17 on C18 equatorial; C19 on C18 axial; C8 on C24 equatorial, 0.084

C/C(=C/C#N)C1CCC1

1: C1-C2-C6-C7 38°, 0.000
2: C1-C2-C6-C7 -106°, 0.112

O=C(O)CC1=NCCO1

1: O1-C2-O3-H10 -180°; O1-C2-C4-C5 -180°; C2-C4-C5-N6 0°; hydrogen bond O3-H···N6 1.75 Å, 0.000
2: O1-C2-O3-H10 0°; O1-C2-C4-C5 -9°; C2-C4-C5-N6 108°, 0.092
3: O1-C2-O3-H10 0°; O1-C2-C4-C5 -140°; C2-C4-C5-N6 -123°, 0.112
4: O1-C2-O3-H10 0°; O1-C2-C4-C5 142°; C2-C4-C5-N6 121°, 0.113
5: O1-C2-O3-H10 -178°; O1-C2-C4-C5 142°; C2-C4-C5-N6 -120°, 0.178

C=Cc1cccc(C(=O)CBr)c1

1: C1-C2-C3-C4 -164°; C6-C7-C8-O9 1°; C7-C8-C10-Br11 -75°, 0.000
2: C1-C2-C3-C4 -9°; C6-C7-C8-O9 179°; C7-C8-C10-Br11 -76°, 0.005
3: C1-C2-C3-C4 -173°; C6-C7-C8-O9 -178°; C7-C8-C10-Br11 75°, 0.005
4: C1-C2-C3-C4 9°; C6-C7-C8-O9 2°; C7-C8-C10-Br11 75°, 0.009
5: C1-C2-C3-C4 7°; C6-C7-C8-O9 179°; C7-C8-C10-Br11 179°, 0.065